## Calculated effects of one substituent (isolated molecules, 298.15 K, ±2 kJ/mol)

### Bond dissociation enthalpy

substituent: molecule | product | bond dissociation enthalpy (kJ/mol)
- benzyl: CSCCC(Br)Cc1ccccc1 | CSC[CH]C(Br)Cc1ccccc1 + [H] | 392
- methyl: CSCCC(C)Br | CSC[CH]C(C)Br + [H] | 401
- H: CSCCCBr | CSC[CH]CBr + [H] | 401
- 4-fluorophenyl: CSCCC(Br)c1ccc(F)cc1 | CSC[CH]C(Br)c1ccc(F)cc1 + [H] | 401
- 4-nitrophenyl: CSCCC(Br)c1ccc([N+](=O)[O-])cc1 | CSC[CH]C(Br)c1ccc([N+](=O)[O-])cc1 + [H] | 402
- 2-thienyl: CSCCC(Br)c1cccs1 | CSC[CH]C(Br)c1cccs1 + [H] | 407

### Proton affinity

substituent: molecule | product | proton affinity (kJ/mol)
- formyl: O=CNC(=S)NCF | O=CNC(=[SH+])NCF | 856
- H: NC(=S)NCF | NC(=[SH+])NCF | 887
- 4-cyanophenyl: N#Cc1ccc(NC(=S)NCF)cc1 | N#Cc1ccc(NC(=[SH+])NCF)cc1 | 888
- vinyl: C=CNC(=S)NCF | C=CNC(=[SH+])NCF | 893
- propargyl: C#CCNC(=S)NCF | C#CCNC(=[SH+])NCF | 896
- ethyl: CCNC(=S)NCF | CCNC(=[SH+])NCF | 909
- dimethylamino: CN(C)NC(=S)NCF | CN(C)NC(=[SH+])NCF | 915